**Computed tautomeric equilibria (isolated molecules, 298.15 K, from a machine-learned potential, ±0.02 eV)**

| tautomer A | tautomer B | ΔH (A to B) (eV) | ΔG (A to B) (eV) |
| --- | --- | --- | --- |
| CN(C)C(O)=CCC(=N)O | CN(C)C(=O)CCC(N)=O | -1.519 | -1.576 |
| CN(C)C(O)=CCC(N)=O | CN(C)C(=O)CCC(N)=O | -0.932 | -0.973 |
| CN(C)C(=O)CC=C(N)O | CN(C)C(=O)CCC(N)=O | -0.899 | -0.919 |
| CN(C)C(O)=CC=C(N)O | CN(C)C(=O)CCC(N)=O | -1.843 | -1.879 |
| C=C(O)NC1COC(F)C1 | CC(=O)NC1COC(F)C1 | -1.080 | -1.119 |
| CC(O)=NC1COC(F)C1 | CC(=O)NC1COC(F)C1 | -0.593 | -0.591 |